Calculated bond lengths and angles of CC(=O)N[C@@H]1CCN(CO)C1 (isolated molecules, atoms numbered as in the SMILES, hydrogens last):

bond: length (Å)
C1-C2: 1.510
C2=O3: 1.222
C2-N4: 1.355
N4-C5: 1.450
C5-C6: 1.530
C6-C7: 1.525
C7-N8: 1.477
N8-C9: 1.412
C9-O10: 1.450
N8-C11: 1.475
C11-C5: 1.522

angle: value (degrees)
C1-C2-O3: 122.0
C1-C2-N4: 115.5
O3-C2-N4: 122.5
C2-N4-C5: 121.0
N4-C5-C6: 111.5
N4-C5-C11: 109.6
C6-C5-C11: 101.2
C5-C6-C7: 102.3
C6-C7-N8: 104.4
C7-N8-C9: 115.0
C7-N8-C11: 108.9
C9-N8-C11: 115.5
N8-C9-O10: 110.9
N8-C11-C5: 105.3